Enthalpies of isomers (calculated, gas phase, 298.15 K, machine-learned potential, ±0.3 kcal/mol)

C13H22N2O2:

isomer,ΔH relative to the lowest isomer listed (kcal/mol)
O=C(O[C@@H]1CCCCN1)[C@H]1CC[C@@H]2NCC[C@H]21,13.5
O=C(O[C@@H]1CCCCN1)[C@@H]1CC[C@H]2NCC[C@@H]21,10.4
O=C(O[C@@H]1CCCCN1)[C@H]1CC[C@H]2NCC[C@@H]12,5.1
O=C(O[C@@H]1CCCCN1)[C@H]1CC[C@@H]2NCC[C@@H]21,0.0

C6H12BNO3:

isomer,ΔH relative to the lowest isomer listed (kcal/mol)
NC[C@@H]1CC[C@H](B(O)O)C1=O,0.4
NC[C@@H]1CC[C@@H](B(O)O)C1=O,0.0

C14H20N2S2:

isomer,ΔH relative to the lowest isomer listed (kcal/mol)
c1snnc1CS[C@@]12CCC[C@@]13CCC[C@H]3CC2,0.0
c1snnc1CS[C@@]12CCC[C@]13CCC[C@H]3CC2,54.4
c1snnc1CS[C@@]12CCC[C@]13CCC[C@@H]3CC2,12.5
c1snnc1CS[C@@]12CCC[C@@]13CCC[C@@H]3CC2,8.8

C13H17ClN4O3:

isomer,ΔH relative to the lowest isomer listed (kcal/mol)
CC[C@@H]1CC[C@@H](/N=C/c2ncno2)[C@@H]2[C@@H]([N+](=O)[O-])C[C@@]12Cl,2.3
CC[C@@H]1CC[C@@H](/N=C/c2ncno2)[C@H]2[C@H]([N+](=O)[O-])C[C@]12Cl,8.9
CC[C@@H]1CC[C@@H](/N=C\c2ncno2)[C@H]2[C@@H]([N+](=O)[O-])C[C@]12Cl,15.9
CC[C@@H]1CC[C@H](/N=C/c2ncno2)[C@@H]2[C@@H]([N+](=O)[O-])C[C@]12Cl,0.0

C14H18O:

isomer,ΔH relative to the lowest isomer listed (kcal/mol)
c1ccc(C[C@@H]2CO[C@H](C3CC3)C2)cc1,0.0
c1ccc(C[C@@H]2CO[C@@H](C3CC3)C2)cc1,0.1

C6H11NO2:

isomer,ΔH relative to the lowest isomer listed (kcal/mol)
C/N=C(\COC)[C@@H]1CO1,60.1
C/N=C(\O)CCC(C)=O,1.4
CC/C(=N/C)OC(C)=O,0.0
N#C[C@@H](CO)CCCO,11.8
COC[C@@H](C#N)CCO,22.4
C/N=C(\CC(C)=O)OC,15.6

C11H12O3:

isomer,ΔH relative to the lowest isomer listed (kcal/mol)
O=C(/C=C\C(O)O)Cc1ccccc1,0.5
O=C(/C=C/C(O)O)Cc1ccccc1,0.0

C10H18N2O3S:

isomer,ΔH relative to the lowest isomer listed (kcal/mol)
CS(=O)(=O)[C@@H](CO)[C@]1(CN)CC[C@@H](C#N)C1,1.6
CS(=O)(=O)[C@@H](CO)[C@@]1(CN)CC[C@@H](C#N)C1,2.7
CS(=O)(=O)[C@@H](CO)[C@@]1(CN)CC[C@H](C#N)C1,0.0
CS(=O)(=O)[C@@H](CO)[C@]1(CN)CC[C@H](C#N)C1,2.9